# Effects of one substituent, computed (isolated molecules, 298.15 K, ±2 kJ/mol)

## Bond dissociation enthalpy

| substituent | molecule | product | bond dissociation enthalpy (kJ/mol) |
| --- | --- | --- | --- |
| tert-butyl | C=Cc1ccc(C(C)(C)C)cc1 | C=Cc1[c]cc(C(C)(C)C)cc1 + [H] | 468 |
| silyl | C=Cc1ccc([SiH3])cc1 | C=Cc1[c]cc([SiH3])cc1 + [H] | 468 |
| hydroxy | C=Cc1ccc(O)cc1 | C=Cc1[c]cc(O)cc1 + [H] | 469 |
| acetoxy | C=Cc1ccc(OC(C)=O)cc1 | C=Cc1[c]cc(OC(C)=O)cc1 + [H] | 470 |
| cyano | C=Cc1ccc(C#N)cc1 | C=Cc1[c]cc(C#N)cc1 + [H] | 475 |

## Proton affinity

| substituent | molecule | product | proton affinity (kJ/mol) |
| --- | --- | --- | --- |
| formyl | CS(=O)(=O)c1cc(C=O)[nH]n1 | CS(=O)(=O)c1cc(C=O)[nH][nH+]1 | 835 |
| carbamoyl | CS(=O)(=O)c1cc(C(N)=O)[nH]n1 | CS(=O)(=O)c1cc(C(N)=O)[nH][nH+]1 | 854 |
| H | CS(=O)(=O)c1cc[nH]n1 | CS(=O)(=O)c1cc[nH][nH+]1 | 860 |
| tert-butyl | CC(C)(C)c1cc(S(C)(=O)=O)n[nH]1 | CC(C)(C)c1cc(S(C)(=O)=O)[nH+][nH]1 | 894 |
| benzyl | CS(=O)(=O)c1cc(Cc2ccccc2)[nH]n1 | CS(=O)(=O)c1cc(Cc2ccccc2)[nH][nH+]1 | 899 |